# Proton affinities (calculated, isolated molecules, 298.15 K, machine-learned potential, ±0.6 kcal/mol)

## CC(=O)Nc1ccccc1C#N

ion formed: atom, proton affinity (kcal/mol)
CC(=[OH+])Nc1ccccc1C#N: O, 206.4
CC(=O)Nc1ccccc1C#[NH+]: N, 191.2

## CC(C)(C)CS(=O)(=O)NCC1CC1

CC(C)(C)CS(=O)(=[OH+])NCC1CC1: O, 201.5